# Conformers of CCc1cc(F)c2c(c1)[C@@H](C=O)CC[C@H](N(C)C)C2 (calculated, gas phase, atoms numbered as in the SMILES, hydrogens last, from a machine-learned potential, ±0.4 kJ/mol)

conformer: shape | relative energy (kJ/mol)
1: C1-C2-C3-C4 85°; C8-C10-C11-O12 126°; C14-C15-N16-C17 -74° | 0.00
2: C1-C2-C3-C4 175°; C8-C10-C11-O12 125°; C14-C15-N16-C17 -74° | 3.23
3: C1-C2-C3-C4 89°; C8-C10-C11-O12 122°; C14-C15-N16-C17 51° | 3.35
4: C1-C2-C3-C4 -34°; C8-C10-C11-O12 124°; C14-C15-N16-C17 161° | 8.13
5: C1-C2-C3-C4 -96°; C8-C10-C11-O12 -107°; C14-C15-N16-C17 70° | 8.82